## Conformers, computed (isolated molecules, atoms numbered as in the SMILES, hydrogens last, ±0.4 kJ/mol)

### CC(=O)Oc1c[nH]c(C#N)n1

conformer	shape	relative energy (kJ/mol)
1	C1-C2-O4-C5 -179°; C2-O4-C5-C6 1°	0.00
2	C1-C2-O4-C5 -174°; C2-O4-C5-C6 -94°	7.86
3	C1-C2-O4-C5 -6°; C2-O4-C5-C6 123°	21.21

### CC(=O)Oc1c[nH]c(C(C)=O)n1

conformer	shape	relative energy (kJ/mol)
1	C1-C2-O4-C5 -179°; C2-O4-C5-C6 1°; N7-C8-C9-C10 -180°	0.00
2	C1-C2-O4-C5 -175°; C2-O4-C5-C6 -100°; N7-C8-C9-C10 180°	6.60
3	C1-C2-O4-C5 6°; C2-O4-C5-C6 -120°; N7-C8-C9-C10 -180°	19.07
4	C1-C2-O4-C5 -179°; C2-O4-C5-C6 1°; N7-C8-C9-C10 1°	32.49